Computed tautomeric equilibria (gas phase, 298.15 K, from a machine-learned potential, ±1.5 kJ/mol)

tautomer A: tautomer B, ΔH (A to B) (kJ/mol), ΔG (A to B) (kJ/mol)
COC(O)C(=O)CN: COC(=O)C(O)CN, -65, -61
COC(O)C(O)C=N: COC(=O)C(O)CN, -87, -88
COC(O)=C(O)CN: COC(=O)C(O)CN, -107, -106
COC(O)C(O)=CN: COC(=O)C(O)CN, -92, -90